**Conformers, computed (isolated molecules, atoms numbered as in the SMILES, hydrogens last, machine-learned potential, ±0.4 kJ/mol)**

**N#CC[C@@H]1N[C@@H]1F**

conformer	shape	relative energy (kJ/mol)
1	C2-C3-C4-N5 -84°	0.0
2	C2-C3-C4-N5 160°	0.1
3	C2-C3-C4-N5 -75°	10.1
4	C2-C3-C4-N5 165°	10.2

**C=C[C@@H](CCO)OC(=O)CCC#N**

conformer	shape	relative energy (kJ/mol)
1	C1-C2-C3-C4 117°; C2-C3-C4-C5 -179°; C3-C4-C5-O6 60°; C4-C5-O6-H22 -79°; C2-C3-O7-C8 140°; hydrogen bond O6-H···O9 2.01 Å	0.0
2	C1-C2-C3-C4 -122°; C2-C3-C4-C5 -176°; C3-C4-C5-O6 60°; C4-C5-O6-H22 -79°; C2-C3-O7-C8 141°; hydrogen bond O6-H···O9 2.01 Å	2.9
3	C1-C2-C3-C4 -113°; C2-C3-C4-C5 72°; C3-C4-C5-O6 83°; C4-C5-O6-H22 -139°; C2-C3-O7-C8 166°; hydrogen bond O6-H···N13 2.22 Å	9.3
4	C1-C2-C3-C4 -112°; C2-C3-C4-C5 -176°; C3-C4-C5-O6 61°; C4-C5-O6-H22 -178°; C2-C3-O7-C8 87°	10.8
5	C1-C2-C3-C4 120°; C2-C3-C4-C5 -160°; C3-C4-C5-O6 -63°; C4-C5-O6-H22 86°; C2-C3-O7-C8 137°; hydrogen bond O6-H···O9 2.04 Å	14.3

**N#CCNC(=O)NCC(=O)O**

conformer	shape	relative energy (kJ/mol)
1	C2-C3-N4-C5 84°; C3-N4-C5-O6 14°; N4-C5-N7-C8 -171°; C5-N7-C8-C9 161°; N7-C8-C9-O10 -5°	0.0
2	C2-C3-N4-C5 83°; C3-N4-C5-O6 12°; N4-C5-N7-C8 -167°; C5-N7-C8-C9 80°; N7-C8-C9-O10 10°	1.6
3	C2-C3-N4-C5 -168°; C3-N4-C5-O6 11°; N4-C5-N7-C8 -170°; C5-N7-C8-C9 156°; N7-C8-C9-O10 -5°	2.4
4	C2-C3-N4-C5 163°; C3-N4-C5-O6 -6°; N4-C5-N7-C8 29°; C5-N7-C8-C9 -86°; N7-C8-C9-O10 27°; hydrogen bond N4-H···O10 2.02 Å	8.0

**CC(=O)CCC(=C=O)c1ccc(C(F)(F)F)cc1**

conformer	shape	relative energy (kJ/mol)
1	C1-C2-C4-C5 168°; C2-C4-C5-C6 -70°; C4-C5-C6-C7 100°; C5-C6-C9-C10 -4°; C11-C12-C13-F14 132°	0.0
2	C1-C2-C4-C5 168°; C2-C4-C5-C6 -70°; C4-C5-C6-C7 101°; C5-C6-C9-C10 -5°; C11-C12-C13-F14 79°	0.2
3	C1-C2-C4-C5 174°; C2-C4-C5-C6 176°; C4-C5-C6-C7 111°; C5-C6-C9-C10 -13°; C11-C12-C13-F14 104°	4.9
4	C1-C2-C4-C5 -178°; C2-C4-C5-C6 180°; C4-C5-C6-C7 0°; C5-C6-C9-C10 0°; C11-C12-C13-F14 22°	5.1
5	C1-C2-C4-C5 174°; C2-C4-C5-C6 173°; C4-C5-C6-C7 108°; C5-C6-C9-C10 -9°; C11-C12-C13-F14 30°	5.1

**C[C@@H](CN)c1cc(F)c2ccccc2c1**

conformer	shape	relative energy (kJ/mol)
1	C1-C2-C3-N4 -173°; C2-C3-N4-H22 -63°; C1-C2-C5-C6 -58°	0.0
2	C1-C2-C3-N4 -177°; C2-C3-N4-H22 60°; C1-C2-C5-C6 -62°	0.8
3	C1-C2-C3-N4 -176°; C2-C3-N4-H22 -66°; C1-C2-C5-C6 122°	2.8
4	C1-C2-C3-N4 -62°; C2-C3-N4-H22 172°; C1-C2-C5-C6 -59°	4.9
5	C1-C2-C3-N4 -62°; C2-C3-N4-H22 -168°; C1-C2-C5-C6 -58°	4.9

**CS(=O)(=O)[C@@H]1C[C@@H]1/C=C\C(N)=O**

conformer	shape	relative energy (kJ/mol)
1	C1-S2-C5-C6 143°; C6-C7-C8-C9 171°; C8-C9-C10-N11 -169°; C9-C10-N11-H22 175°	0.0
2	C1-S2-C5-C6 144°; C6-C7-C8-C9 174°; C8-C9-C10-N11 -168°; C9-C10-N11-H22 175°	0.0
3	C1-S2-C5-C6 -97°; C6-C7-C8-C9 -176°; C8-C9-C10-N11 51°; C9-C10-N11-H22 18°; hydrogen bond N11-H···O4 2.08 Å	5.3
4	C1-S2-C5-C6 -90°; C6-C7-C8-C9 148°; C8-C9-C10-N11 176°; C9-C10-N11-H22 -174°	6.3